# Computed conformers (gas phase, atoms numbered as in the SMILES, hydrogens last, machine-learned potential, ±0.004 eV)

## C=CC/C=C/OCC(=C)P(C)C

conformer,shape,energy above the lowest (eV)
1,C1-C2-C3-C4 117°; C2-C3-C4-C5 116°; C4-C5-O6-C7 1°; C5-O6-C7-C8 176°; O6-C7-C8-C9 122°,0.000
2,C1-C2-C3-C4 -118°; C2-C3-C4-C5 -120°; C4-C5-O6-C7 0°; C5-O6-C7-C8 177°; O6-C7-C8-C9 128°,0.003
3,C1-C2-C3-C4 119°; C2-C3-C4-C5 117°; C4-C5-O6-C7 1°; C5-O6-C7-C8 178°; O6-C7-C8-C9 127°,0.004
4,C1-C2-C3-C4 10°; C2-C3-C4-C5 -117°; C4-C5-O6-C7 -1°; C5-O6-C7-C8 -177°; O6-C7-C8-C9 -122°,0.004
5,C1-C2-C3-C4 -118°; C2-C3-C4-C5 -115°; C4-C5-O6-C7 0°; C5-O6-C7-C8 -177°; O6-C7-C8-C9 8°,0.013

## O/N=C/c1cc(OCNB(O)O)c(/C=C\c2ccccn2)nn1

conformer,shape,energy above the lowest (eV)
1,H24-O1-N2-C3 -177°; N2-C3-C4-C5 -3°; C5-C6-O7-C8 9°; C6-O7-C8-N9 71°; O7-C8-N9-B10 -116°,0.000
2,H24-O1-N2-C3 0°; N2-C3-C4-C5 -1°; C5-C6-O7-C8 83°; C6-O7-C8-N9 76°; O7-C8-N9-B10 79°; hydrogen bond N9-H···N21 2.17 Å,0.137
3,H24-O1-N2-C3 -180°; N2-C3-C4-C5 -177°; C5-C6-O7-C8 19°; C6-O7-C8-N9 165°; O7-C8-N9-B10 93°,0.145
4,H24-O1-N2-C3 -180°; N2-C3-C4-C5 -180°; C5-C6-O7-C8 10°; C6-O7-C8-N9 70°; O7-C8-N9-B10 91°,0.227

## O/N=C\c1cc(OCNB(O)O)c(/C=C/c2ccccn2)nn1

conformer,shape,energy above the lowest (eV)
1,H24-O1-N2-C3 0°; N2-C3-C4-C5 -180°; C5-C6-O7-C8 2°; C6-O7-C8-N9 -180°; O7-C8-N9-B10 93°; hydrogen bond O1-H···N23 1.73 Å,0.000
2,H24-O1-N2-C3 0°; N2-C3-C4-C5 -180°; C5-C6-O7-C8 0°; C6-O7-C8-N9 178°; O7-C8-N9-B10 -91°; hydrogen bond O1-H···N23 1.73 Å,0.000
3,H24-O1-N2-C3 -179°; N2-C3-C4-C5 -6°; C5-C6-O7-C8 5°; C6-O7-C8-N9 72°; O7-C8-N9-B10 84°,0.128
4,H24-O1-N2-C3 0°; N2-C3-C4-C5 -180°; C5-C6-O7-C8 -13°; C6-O7-C8-N9 -71°; O7-C8-N9-B10 -75°; hydrogen bond O1-H···N23 1.73 Å,0.139
5,H24-O1-N2-C3 -180°; N2-C3-C4-C5 -179°; C5-C6-O7-C8 9°; C6-O7-C8-N9 71°; O7-C8-N9-B10 90°,0.334

## C[Si](C)(C)COC(=N)CC(F)F

conformer,shape,energy above the lowest (eV)
1,C1-Si2-C5-O6 -58°; Si2-C5-O6-C7 94°; C5-O6-C7-N8 2°; O6-C7-C9-C10 55°; C7-C9-C10-F11 61°,0.000
2,C1-Si2-C5-O6 57°; Si2-C5-O6-C7 -180°; C5-O6-C7-N8 -2°; O6-C7-C9-C10 -59°; C7-C9-C10-F11 -63°,0.001
3,C1-Si2-C5-O6 179°; Si2-C5-O6-C7 -96°; C5-O6-C7-N8 2°; O6-C7-C9-C10 59°; C7-C9-C10-F11 64°,0.025
4,C1-Si2-C5-O6 -178°; Si2-C5-O6-C7 179°; C5-O6-C7-N8 2°; O6-C7-C9-C10 53°; C7-C9-C10-F11 179°,0.055
5,C1-Si2-C5-O6 -63°; Si2-C5-O6-C7 92°; C5-O6-C7-N8 3°; O6-C7-C9-C10 103°; C7-C9-C10-F11 65°,0.065